**Bond strengths, computed (gas phase, 298.15 K, ±2 kJ/mol)**

NCC=Cc1cccc(Cc2ccccc2)c1:

bond	radicals formed	bond dissociation enthalpy (kJ/mol)
C-N	[NH2] (amino radical) + [CH2]C=Cc1cccc(Cc2ccccc2)c1	277.6
C-H	N[CH]C=Cc1cccc(Cc2ccccc2)c1 + [H] (hydrogen atom)	306.8
C-H	NCC=Cc1cccc([CH]c2ccccc2)c1 + [H] (hydrogen atom)	347.6
C-C	[CH2]c1cccc(C=CCN)c1 + [c]1ccccc1 (phenyl radical)	378.9
C-C	NCC=Cc1c[c]ccc1 + [CH2]c1ccccc1 (benzyl radical)	379.6
C-C	[CH2]N + [CH]=Cc1cccc(Cc2ccccc2)c1	392.6
N-H	[NH]CC=Cc1cccc(Cc2ccccc2)c1 + [H] (hydrogen atom)	419.7
C-H	NCC=[C]c1cccc(Cc2ccccc2)c1 + [H] (hydrogen atom)	430.6
C-H	NC[C]=Cc1cccc(Cc2ccccc2)c1 + [H] (hydrogen atom)	453.7
C-H	NCC=Cc1[c]ccc(Cc2ccccc2)c1 + [H] (hydrogen atom)	470.3
C-H	NCC=Cc1c[c]cc(Cc2ccccc2)c1 + [H] (hydrogen atom)	470.4
C-H	NCC=Cc1cccc(Cc2c[c]ccc2)c1 + [H] (hydrogen atom)	470.4
C-H	NCC=Cc1cccc(Cc2[c]cccc2)c1 + [H] (hydrogen atom)	471.3
C-H	NCC=Cc1cccc(Cc2cc[c]cc2)c1 + [H] (hydrogen atom)	472.1
C-H	NCC=Cc1cc[c]c(Cc2ccccc2)c1 + [H] (hydrogen atom)	472.6
C-H	NCC=Cc1[c]c(Cc2ccccc2)ccc1 + [H] (hydrogen atom)	473.5
C-C	[CH]=CCN + [c]1cccc(Cc2ccccc2)c1	488.3

NCC=Cc1cccc(Cl)c1:

bond	radicals formed	bond dissociation enthalpy (kJ/mol)
C-N	[NH2] (amino radical) + [CH2]C=Cc1cccc(Cl)c1	278.2
C-H	N[CH]C=Cc1cccc(Cl)c1 + [H] (hydrogen atom)	307.5
C-C	[CH2]N + [CH]=Cc1cccc(Cl)c1	392.5
C-Cl	NCC=Cc1c[c]ccc1 + [Cl] (chlorine atom)	405.7
N-H	[NH]CC=Cc1cccc(Cl)c1 + [H] (hydrogen atom)	418.9
C-H	NCC=[C]c1cccc(Cl)c1 + [H] (hydrogen atom)	432.2
C-H	NC[C]=Cc1cccc(Cl)c1 + [H] (hydrogen atom)	451.4
C-H	NCC=Cc1c[c]cc(Cl)c1 + [H] (hydrogen atom)	471.8
C-H	NCC=Cc1[c]ccc(Cl)c1 + [H] (hydrogen atom)	472.3
C-H	NCC=Cc1[c]c(Cl)ccc1 + [H] (hydrogen atom)	476.8
C-H	NCC=Cc1cc[c]c(Cl)c1 + [H] (hydrogen atom)	480.2
C-C	[CH]=CCN + Clc1c[c]ccc1	489.1